Calculated positions (Å) and forces (eV/Å, ±0.009), a distorted molecule. Atoms in the order of the SMILES, hydrogens last

C#CCCC(=S)C=O

Energy above the relaxed shape: 8.241 eV

{"atoms": ["C", "C", "C", "C", "C", "S", "C", "O", "H", "H", "H", "H", "H", "H"],
 "positions": [[-1.15, -2.173, -1.035], [-0.683, -1.147, -1.414], [0.246, 0.102, -1.157], [0.932, 0.358, 0.014], [0.338, 0.138, 1.25], [0.365, -0.926, 2.102], [-0.465, 1.21, 1.682], [-0.48, 2.515, 0.807], [-1.704, -3.136, -1.183], [-0.55, 0.9, -1.113], [0.688, 0.29, -2.368], [1.682, 1.08, 0.022], [1.835, -0.71, -0.123], [-1.112, 1.332, 2.506]],
 "forces": [[-2.781, -4.677, -0.516], [4.088, 4.312, 1.674], [-6.213, 1.132, -8.7], [8.141, -5.817, -1.097], [-2.234, 14.478, -9.156], [0.933, -17.327, 13.121], [-1.024, 9.625, -5.351], [0.13, -6.69, 4.482], [0.903, 1.513, 0.666], [0.333, -0.284, -0.797], [-0.385, -0.31, 4.061], [0.476, 1.905, -0.356], [-1.954, 2.538, 1.022], [-0.413, -0.398, 0.944]]}